Reaction energies, calculated (gas phase, 298.15 K, ±0.03 eV)

reaction,type,ΔH (eV),Gibbs energy of reaction (eV)
CCc1ccc2nc(C3CC3)[nH]c2c1 + ClCl (chlorine) = CC(Cl)c1ccc2nc(C3CC3)[nH]c2c1 + Cl (hydrogen chloride),chlorination of a saturated carbon,-1.330,-1.292
CCc1ccc2nc(C3CC3)[nH]c2c1 + ClCl (chlorine) = CCc1cc2[nH]c(C3CC3)nc2cc1Cl + Cl (hydrogen chloride),chlorination of the aromatic ring,-1.284,-1.248
CCc1ccc2nc(C3CC3)[nH]c2c1 + [H][H] (hydrogen) = CCc1ccc2nc(C(C)C)[nH]c2c1,opening of the three-membered ring with hydrogen,-1.565,-1.225
CCc1ccc2nc(C3CC3)[nH]c2c1 + [H][H] (hydrogen) = CCCc1nc2ccc(CC)cc2[nH]1,opening of the three-membered ring with hydrogen,-1.516,-1.178
NC(CO)C[N+](=O)[O-] = C=C(N)C[N+](=O)[O-] + O (water),loss of water,0.191,-0.285
NC(CO)C[N+](=O)[O-] + ClCl (chlorine) = NC(C[N+](=O)[O-])C(O)Cl + Cl (hydrogen chloride),chlorination of a saturated carbon,-1.519,-1.476
NC(CO)C[N+](=O)[O-] = NC(C=O)C[N+](=O)[O-] + [H][H] (hydrogen),loss of hydrogen from the alcohol,0.855,0.486
NC(CO)C[N+](=O)[O-] + C (methane) = CC[N+](=O)[O-] + NCCO (ethanolamine),exchange of groups with methane,0.215,0.118
O=C(O)C(=NC1CCOC1)C1CCCC1 + CN (methylamine) = CNC(=O)C(=NC1CCOC1)C1CCCC1 + O (water),condensation of the acid with methylamine,-0.368,-0.350
O=C(O)C(=NC1CCOC1)C1CCCC1 + ClCl (chlorine) = O=C(O)C(=NC1CCOC1Cl)C1CCCC1 + Cl (hydrogen chloride),chlorination of a saturated carbon,-1.294,-1.320
O=C(O)C(=NC1CCOC1)C1CCCC1 + ClCl (chlorine) = O=C(O)C(=NC1(Cl)CCOC1)C1CCCC1 + Cl (hydrogen chloride),chlorination of a saturated carbon,-1.249,-1.209
O=C(O)C(=NC1CCOC1)C1CCCC1 + C (methane) = CC(=NC1CCOC1)C1CCCC1 + O=CO (formic acid),exchange of groups with methane,0.376,0.249
C#CCC(=O)Cc1ccccc1 + [H][H] (hydrogen) = C#CCC(O)Cc1ccccc1,hydrogenation of the C=O bond,-0.734,-0.333
C#CCC(=O)Cc1ccccc1 + CO (methanol) = C#CCC(O)(Cc1ccccc1)OC,addition of methanol to the carbonyl group,-0.487,0.104
C#CCC(=O)Cc1ccccc1 + O[N+](=O)[O-] (nitric acid) = C#CCC(=O)Cc1ccccc1[N+](=O)[O-] + O (water),nitration of the aromatic ring with nitric acid,-1.265,-1.177
C#CCC(=O)Cc1ccccc1 + NO (hydroxylamine) = C#CCC(Cc1ccccc1)=NO + O (water),oxime formation,-0.482,-0.404
COCNC(=O)C(CC#N)C(N)=O + ClCl (chlorine) = N#CCC(C(N)=O)C(=O)NCOCCl + Cl (hydrogen chloride),chlorination of a saturated carbon,-1.259,-1.235
COCNC(=O)C(CC#N)C(N)=O + C (methane) = CC(N)=O (acetamide) + COCNC(=O)CCC#N,exchange of groups with methane,0.234,0.068
COCNC(=O)C(CC#N)C(N)=O + C (methane) = C#N (hydrogen cyanide) + CCC(C(N)=O)C(=O)NCOC,exchange of groups with methane,0.350,0.327
COCNC(=O)C(CC#N)C(N)=O + O (water) = COCNC(=O)C(CC(N)=O)C(N)=O,addition of water to the C≡N bond,-1.056,-0.483
CN(C)C(Br)CCc1ccc(C#N)cc1 + ClCl (chlorine) = CN(C)C(Br)CC(Cl)c1ccc(C#N)cc1 + Cl (hydrogen chloride),chlorination of a saturated carbon,-1.258,-1.233
CN(C)C(Br)CCc1ccc(C#N)cc1 + N (ammonia) = CN(C)C(N)CCc1ccc(C#N)cc1 + Br (hydrogen bromide),exchange of bromine for amino,0.378,0.406
CN(C)C(Br)CCc1ccc(C#N)cc1 + C (methane) = CCCc1ccc(C#N)cc1 + CN(C)CBr,exchange of groups with methane,0.268,0.109
CN(C)C(Br)CCc1ccc(C#N)cc1 + Cl (hydrogen chloride) = CN(C)C(Cl)CCc1ccc(C#N)cc1 + Br (hydrogen bromide),exchange of bromine for chlorine,0.132,0.129
O=CC1CCC(Cc2ccccc2)C1 + C#N (hydrogen cyanide) = N#CC(O)C1CCC(Cc2ccccc2)C1,addition of hydrogen cyanide to the carbonyl group,-0.588,-0.083
O=CC1CCC(Cc2ccccc2)C1 + C (methane) = C=O (formaldehyde) + CC1CCC(Cc2ccccc2)C1,exchange of groups with methane,0.488,0.430
O=CC1CCC(Cc2ccccc2)C1 + CN (methylamine) = CN=CC1CCC(Cc2ccccc2)C1 + O (water),imine formation with methylamine,-0.187,-0.129
O=CC1CCC(Cc2ccccc2)C1 + OO (hydrogen peroxide) = O=C(O)C1CCC(Cc2ccccc2)C1 + O (water),oxidation of the C(=O)-H group with hydrogen peroxide,-3.834,-3.735
C=CC[SiH2]OCSC + C (methane) = C=C (ethylene) + CC[SiH2]OCSC,exchange of groups with methane,0.289,0.241
C=CC[SiH2]OCSC + Cl (hydrogen chloride) = CSCO[SiH2]CCCCl,addition of hydrogen chloride to the C=C bond,-0.575,-0.089
C=CC[SiH2]OCSC + C (methane) = C=CC (propene) + C[SiH2]OCSC,exchange of groups with methane,0.039,-0.046
C=CC[SiH2]OCSC + Br (hydrogen bromide) = CSCO[SiH2]CC(C)Br,addition of hydrogen bromide to the C=C bond,-0.727,-0.238